# Computed electron affinities of radicals (gas phase, 298.15 K, machine-learned potential, ±2 kJ/mol)

{"radical": "CC(C)(C)CC(O)C[S]", "anion": "CC(C)(C)CC(O)C[S-]", "electron_affinity_kj_per_mol": 241.9}